# Heats of reaction, computed (gas phase, 298.15 K, from a machine-learned potential, ±2 kJ/mol)

reaction	type	ΔH (kJ/mol)
N#Cn1nnc(Cl)n1 + O (water) -> NC(=O)n1nnc(Cl)n1	addition of water to the C≡N bond	-170.0
N#CCCCOC=O + ClCl (chlorine) -> N#CCCC(Cl)OC=O + Cl (hydrogen chloride)	chlorination of a saturated carbon	-121.0
N#CCCCOC=O + ClCl (chlorine) -> N#CCC(Cl)COC=O + Cl (hydrogen chloride)	chlorination of a saturated carbon	-115.6
N#CCCCOC=O + O (water) -> N#CCCCO + O=CO (formic acid)	hydrolysis of the C(=O)-O bond	14.1
N#CCCCOC=O + O (water) -> NC(=O)CCCOC=O	addition of water to the C≡N bond	-74.8
N#CCCCOC=O + OO (hydrogen peroxide) -> N#CCCCOC(=O)O + O (water)	oxidation of the C(=O)-H group with hydrogen peroxide	-340.6
N#CCCCOC=O + C (methane) -> C#N (hydrogen cyanide) + CCCCOC=O	exchange of groups with methane	40.7
N#CCCCOC=O + C (methane) -> CCCC#N + COC=O (methyl formate)	exchange of groups with methane	19.2
CC(=O)OC=CO + Br (hydrogen bromide) -> CC(=O)OC(Br)CO	addition of hydrogen bromide to the C=C bond	-59.1
CC(=O)OC=CO + C=CC=C (1,3-butadiene) -> CC(=O)OC1CC=CCC1O	Diels-Alder reaction with 1,3-butadiene	-175.2
CC(=O)OC=CO + BrBr (bromine) -> CC(=O)OC(Br)C(O)Br	addition of bromine to the C=C bond	-108.2
CC(=O)OC=CO + Cl (hydrogen chloride) -> CC(=O)OCC(O)Cl	addition of hydrogen chloride to the C=C bond	-68.5
CC(=O)OC=CO + C (methane) -> CC (ethane) + O=COC=CO	exchange of groups with methane	42.8
CC(=O)OC=CO + O (water) -> CC(=O)OCC(O)O	addition of water to the C=C bond	-68.5
CC(=O)OC=CO + O (water) -> CC(=O)O (acetic acid) + OC=CO	hydrolysis of the C(=O)-O bond	6.1
CC(=O)OC=CO + ClCl (chlorine) -> O=C(CCl)OC=CO + Cl (hydrogen chloride)	chlorination of a saturated carbon	-94.3
O=NC(O)C[SiH3] -> O=NC(=O)C[SiH3] + [H][H] (hydrogen)	loss of hydrogen from the alcohol	87.4
O=NC(O)C[SiH3] + ClCl (chlorine) -> O=NC(O)C([SiH3])Cl + Cl (hydrogen chloride)	chlorination of a saturated carbon	-107.3
O=NC(O)C[SiH3] -> O=NC=C[SiH3] + O (water)	loss of water	54.8
O=NC(O)C[SiH3] + C (methane) -> CC(O)N=O + C[SiH3]	exchange of groups with methane	-0.2
O=NC(O)C[SiH3] + C (methane) -> CC[SiH3] + O=NCO	exchange of groups with methane	33.7
O=NC(O)C[SiH3] + ClCl (chlorine) -> O=NC(O)(Cl)C[SiH3] + Cl (hydrogen chloride)	chlorination of a saturated carbon	-133.6
CC(C)(C)CC=CC#N + Br (hydrogen bromide) -> CC(C)(C)CCC(Br)C#N	addition of hydrogen bromide to the C=C bond	-39.5
CC(C)(C)CC=CC#N + Br (hydrogen bromide) -> CC(C)(C)CC(Br)CC#N	addition of hydrogen bromide to the C=C bond	-53.0
CC(C)(C)CC=CC#N + O (water) -> CC(C)(C)CCC(O)C#N	addition of water to the C=C bond	-16.6
CC(C)(C)CC=CC#N + O (water) -> CC(C)(C)CC(O)CC#N	addition of water to the C=C bond	-32.8
CC(C)(C)CC=CC#N + C (methane) -> C=CCC(C)(C)C + CC#N (acetonitrile)	exchange of groups with methane	21.8
CC(C)(C)CC=CC#N + [H][H] (hydrogen) -> CC(C)(C)CCCC#N	hydrogenation of the C=C bond	-111.9
CC(C)(C)CC=CC#N + ClCl (chlorine) -> CC(C)(C)C(Cl)C=CC#N + Cl (hydrogen chloride)	chlorination of a saturated carbon	-120.0
CC(C)(C)CC=CC#N + Cl (hydrogen chloride) -> CC(C)(C)CCC(Cl)C#N	addition of hydrogen chloride to the C=C bond	-29.1
CC(C)(C)CCS + ClCl (chlorine) -> CC(C)(C)C(Cl)CS + Cl (hydrogen chloride)	chlorination of a saturated carbon	-128.8
CC(C)(C)CCS + C (methane) -> CCC(C)(C)C + CS (methanethiol)	exchange of groups with methane	15.3
CC(C)(C)CCS + ClCl (chlorine) -> CC(C)(C)CC(S)Cl + Cl (hydrogen chloride)	chlorination of a saturated carbon	-113.4
CS(=O)C(O)C=CCN + Br (hydrogen bromide) -> CS(=O)C(O)C(Br)CCN	addition of hydrogen bromide to the C=C bond	-63.7
CS(=O)C(O)C=CCN + Cl (hydrogen chloride) -> CS(=O)C(O)CC(Cl)CN	addition of hydrogen chloride to the C=C bond	-61.5
CS(=O)C(O)C=CCN + C (methane) -> C=CC(O)S(C)=O + CCN (ethylamine)	exchange of groups with methane	32.4
CS(=O)C(O)C=CCN + O (water) -> CS(=O)C(O)C(O)CCN	addition of water to the C=C bond	-54.8
CS(=O)C(O)C=CCN + Br (hydrogen bromide) -> CS(=O)C(O)CC(Br)CN	addition of hydrogen bromide to the C=C bond	-62.2
CS(=O)C(O)C=CCN -> CS(=O)C(=O)C=CCN + [H][H] (hydrogen)	loss of hydrogen from the alcohol	86.3
CS(=O)C(O)C=CCN + [H][H] (hydrogen) -> CS(=O)C(O)CCCN	hydrogenation of the C=C bond	-113.8
CS(=O)C(O)C=CCN + ClCl (chlorine) -> NCC=CC(O)S(=O)CCl + Cl (hydrogen chloride)	chlorination of a saturated carbon	-92.3
ON=Cc1cncnc1 + [H][H] (hydrogen) -> ONCc1cncnc1	hydrogenation of the C=N bond	-53.6
ON=Cc1cncnc1 + C (methane) -> C=NO + Cc1cncnc1	exchange of groups with methane	28.5
ON=Cc1cncnc1 + O[N+](=O)[O-] (nitric acid) -> O=[N+]([O-])c1ncncc1C=NO + O (water)	nitration of the aromatic ring with nitric acid	-99.5
ON=Cc1cncnc1 + ClCl (chlorine) -> ON=Cc1cncnc1Cl + Cl (hydrogen chloride)	chlorination of the aromatic ring	-125.4
ON=Cc1cncnc1 + O[N+](=O)[O-] (nitric acid) -> O=[N+]([O-])c1ncc(C=NO)cn1 + O (water)	nitration of the aromatic ring with nitric acid	-99.4
ON=Cc1cncnc1 + ClCl (chlorine) -> ON=Cc1cnc(Cl)nc1 + Cl (hydrogen chloride)	chlorination of the aromatic ring	-123.7